**Enthalpies of isomers, calculated (isolated molecules, 298.15 K, ±0.3 kcal/mol)**

**C14H13F3O**

| isomer | ΔH relative to the lowest isomer listed (kcal/mol) |
| --- | --- |
| FC(F)(F)O/C=C/C=C\C=C\Cc1ccccc1 | 1.5 |
| FC(F)(F)O/C=C/C=C\C=C/Cc1ccccc1 | 2.8 |
| FC(F)(F)O/C=C/C=C/C=C/Cc1ccccc1 | 0.0 |
| FC(F)(F)O/C=C/C=C/C=C\Cc1ccccc1 | 1.3 |

**C5H9BrFN**

| isomer | ΔH relative to the lowest isomer listed (kcal/mol) |
| --- | --- |
| FC1CCN(Br)CC1 | 27.2 |
| F[C@H]1CCC[C@@H](Br)N1 | 0.0 |
| CN(/C=C/Br)CCF | 36.0 |
| FN1CCC(Br)CC1 | 47.8 |